# Conformers, calculated (gas phase, atoms numbered as in the SMILES, hydrogens last, ±0.1 kcal/mol)

## C=C(CO/C=C/C#CC)c1ccc([N+](=O)[O-])cc1

conformer	shape	energy above the lowest (kcal/mol)
1	C1-C2-C3-O4 -129°; C2-C3-O4-C5 -177°; C3-O4-C5-C6 -1°; C1-C2-C10-C11 -149°; C12-C13-N14-O15 0°	0.00
2	C1-C2-C3-O4 -129°; C2-C3-O4-C5 -178°; C3-O4-C5-C6 -1°; C1-C2-C10-C11 30°; C12-C13-N14-O15 179°	0.00
3	C1-C2-C3-O4 -142°; C2-C3-O4-C5 71°; C3-O4-C5-C6 1°; C1-C2-C10-C11 -146°; C12-C13-N14-O15 1°	0.21
4	C1-C2-C3-O4 -142°; C2-C3-O4-C5 70°; C3-O4-C5-C6 2°; C1-C2-C10-C11 -145°; C12-C13-N14-O15 -178°	0.21
5	C1-C2-C3-O4 -4°; C2-C3-O4-C5 179°; C3-O4-C5-C6 2°; C1-C2-C10-C11 -145°; C12-C13-N14-O15 -179°	0.43

## C=C(CO/C=C\C#CC)c1ccc([N+](=O)[O-])cc1

conformer	shape	energy above the lowest (kcal/mol)
1	C1-C2-C3-O4 -134°; C2-C3-O4-C5 67°; C3-O4-C5-C6 -136°; C1-C2-C10-C11 -145°; C12-C13-N14-O15 -178°	0.00
2	C1-C2-C3-O4 -16°; C2-C3-O4-C5 -79°; C3-O4-C5-C6 0°; C1-C2-C10-C11 -151°; C12-C13-N14-O15 -179°	0.05
3	C1-C2-C3-O4 -3°; C2-C3-O4-C5 -86°; C3-O4-C5-C6 6°; C1-C2-C10-C11 147°; C12-C13-N14-O15 -179°	0.87
4	C1-C2-C3-O4 133°; C2-C3-O4-C5 163°; C3-O4-C5-C6 -143°; C1-C2-C10-C11 -31°; C12-C13-N14-O15 5°	1.37
5	C1-C2-C3-O4 126°; C2-C3-O4-C5 173°; C3-O4-C5-C6 3°; C1-C2-C10-C11 151°; C12-C13-N14-O15 179°	1.83